Calculated positions (Å), relaxed molecules. Atoms in no particular order

{"atoms": ["C", "O", "C", "O", "C", "H", "H", "N", "C", "C", "C", "H", "C", "H", "C", "H", "H", "H"],
 "positions": [[-0.088, 0.568, -0.285], [0.014, -1.69, 0.566], [1.22, 2.517, 0.63], [1.438, 0.391, 1.56], [-1.38, -1.466, -1.163], [0.996, 2.925, 1.617], [-1.937, -1.024, -1.97], [0.063, 3.99, -1.194], [-1.393, -2.83, -0.736], [-0.512, -0.807, -0.346], [-0.538, -2.913, 0.307], [1.155, -0.532, 1.526], [0.578, 3.345, -0.385], [-0.528, 1.233, -1.013], [0.794, 1.078, 0.588], [2.302, 2.572, 0.504], [-0.22, -3.715, 0.947], [-1.964, -3.64, -1.152]]}

Bonds of each atom but hydrogen, with their lengths:
C1: C10 1.440, H14 1.080, C15 1.342
O2: C10 1.374, C11 1.367
C3: H6 1.091, C13 1.459, C15 1.501, H16 1.091
O4: H12 0.966, C15 1.353
C5: H7 1.076, C9 1.429, C10 1.362
N8: C13 1.156
C9: C5 1.429, C11 1.351, H18 1.075
C10: C1 1.440, O2 1.374, C5 1.362
C11: O2 1.367, C9 1.351, H17 1.074
C13: C3 1.459, N8 1.156
C15: C1 1.342, C3 1.501, O4 1.353

Double bond: C1=C15
Triple bond: N8#C13
Aromatic bonds: O2:C10, O2:C11, C5:C9, C5:C10, C9:C11

SMILES: N#CC/C(O)=C/c1ccco1

Atoms in the order of the SMILES: N8, C13, C3, C15, O4, C1, C10, C5, C9, C11, O2

---

{"atoms": ["H", "C", "C", "H", "C", "C", "O", "H", "H", "H", "H", "H", "H", "C", "H", "C", "H", "H", "O", "O", "H", "C", "H", "C", "C", "C", "H", "H", "H", "H", "H"],
 "positions": [[-1.074, 0.321, 0.487], [-2.499, -1.902, -0.3], [2.366, 0.312, 0.828], [-2.749, -0.862, -0.141], [-1.141, -2.385, -0.049], [-0.476, 0.555, -3.338], [-1.584, -2.126, -1.383], [0.766, -0.324, 2.956], [-3.32, -2.605, -0.251], [2.535, -0.697, 1.205], [-0.438, 0.954, 2.751], [-1.21, 1.104, -3.917], [3.062, 0.977, 1.341], [0.6, 0.677, 2.561], [-0.237, 2.581, 0.771], [0.788, 2.234, 0.641], [0.926, -1.943, 0.106], [1.443, 2.866, 1.243], [0.178, 0.137, -1.135], [-1.866, 1.043, -1.441], [0.521, 0.954, -3.506], [-0.078, -0.064, 0.27], [1.237, 1.361, 3.123], [-0.011, -1.562, 0.516], [-0.829, 0.622, -1.886], [0.932, 0.774, 1.072], [0.011, -1.753, 1.59], [-1.038, -3.446, 0.157], [1.061, 2.366, -0.405], [-0.477, -0.492, -3.637], [2.603, 0.326, -0.236]]}

Bonds of each atom but hydrogen, with their lengths:
C2: H4 1.081, C5 1.463, O7 1.435, H9 1.082
C3: H10 1.090, H13 1.091, C26 1.526, H31 1.090
C5: C2 1.463, O7 1.429, C24 1.508, H28 1.086
C6: H12 1.084, H21 1.087, C25 1.496, H30 1.089
O7: C2 1.435, C5 1.429
C14: H8 1.089, H11 1.091, H23 1.091, C26 1.529
C16: H15 1.090, H18 1.091, C26 1.529, H29 1.089
O19: C22 1.442, C25 1.347
O20: C25 1.204
C22: H1 1.090, O19 1.442, C24 1.520, C26 1.538
C24: C5 1.508, H17 1.091, C22 1.520, H27 1.091
C25: C6 1.496, O19 1.347, O20 1.204
C26: C3 1.526, C14 1.529, C16 1.529, C22 1.538

Double bond: O20=C25

SMILES: CC(=O)O[C@@H](C[C@H]1CO1)C(C)(C)C

Atoms in the order of the SMILES: C6, C25, O20, O19, C22, C24, C5, C2, O7, C26, C3, C14, C16

---

{"atoms": ["H", "C", "H", "C", "H", "H", "C", "N", "H", "C", "C", "C", "H", "H", "H", "H", "Cl", "H", "O", "O", "O"],
 "positions": [[2.663, 2.082, 1.48], [2.067, 0.157, 0.745], [3.904, 0.805, 1.609], [-1.643, -1.071, -1.976], [0.153, 0.854, 1.423], [0.551, -1.016, -0.763], [-1.275, -0.081, -0.885], [-0.094, -0.513, -0.162], [-1.405, -1.083, 1.122], [2.845, 1.028, 1.687], [-2.477, -0.013, 0.066], [0.629, 0.564, 0.483], [-1.76, -2.073, -1.571], [2.509, 0.834, 2.707], [0.672, 1.472, -0.137], [-2.559, -0.759, -2.465], [-0.363, -1.153, -3.214], [-1.164, 0.911, -1.336], [-2.312, -0.722, 1.186], [2.541, -0.811, 0.197], [-3.482, 0.587, -0.196]]}

Bonds of each atom but hydrogen, with their lengths:
C2: C10 1.500, C12 1.517, O20 1.209
C4: C7 1.518, H13 1.087, H16 1.084, Cl17 1.783
C7: C4 1.518, N8 1.451, C11 1.534, H18 1.095
N8: H6 1.015, C7 1.451, C12 1.449
C10: H1 1.089, C2 1.500, H3 1.085, H14 1.091
C11: C7 1.534, O19 1.336, O21 1.199
C12: C2 1.517, H5 1.093, N8 1.449, H15 1.100
Cl17: C4 1.783
O19: H9 0.978, C11 1.336
O20: C2 1.209
O21: C11 1.199

Double bonds: C2=O20, C11=O21

SMILES: CC(=O)CN[C@@H](CCl)C(=O)O

Atoms in the order of the SMILES: C10, C2, O20, C12, N8, C7, C4, Cl17, C11, O21, O19

---

{"atoms": ["O", "H", "C", "C", "C", "H", "H", "C", "H", "C", "C", "C", "H", "C", "N", "C", "C", "C", "O", "O", "H", "H", "H", "H", "C", "H", "H", "H", "N"],
 "positions": [[-2.531, -0.412, -1.183], [2.796, -0.34, -2.819], [-0.247, -0.777, 2.647], [0.038, 0.581, 2.762], [-0.199, -1.418, 1.414], [-0.055, 0.576, 4.909], [-0.431, -2.472, 1.346], [1.673, -1.536, -1.48], [-2.661, 1.834, -2.286], [0.382, 1.28, 1.606], [0.208, -1.434, -1.065], [0.436, 0.643, 0.374], [0.705, 1.224, -0.501], [-1.691, 0.106, -1.89], [1.883, -0.567, -2.46], [-0.428, -0.67, -2.242], [0.739, 0.067, -2.884], [0.137, -0.715, 0.264], [0.706, 1.0, -3.655], [2.522, -2.263, -1.045], [-1.112, 1.669, -3.084], [-0.203, -2.433, -0.954], [0.794, 1.963, 4.225], [0.613, 2.336, 1.668], [-0.048, 1.286, 4.085], [-0.743, -1.398, -2.996], [-0.961, 1.88, 4.149], [-0.516, -1.341, 3.53], [-1.805, 1.334, -2.435]]}

Bonds of each atom but hydrogen, with their lengths:
O1: C14 1.214
C3: C4 1.392, C5 1.390, H28 1.082
C4: C3 1.392, C10 1.394, C25 1.502
C5: C3 1.390, H7 1.081, C18 1.389
C8: C11 1.526, N15 1.394, O20 1.199
C10: C4 1.394, C12 1.388, H24 1.083
C11: C8 1.526, C16 1.541, C18 1.513, H22 1.086
C12: C10 1.388, H13 1.084, C18 1.395
C14: O1 1.214, C16 1.524, N29 1.348
N15: H2 1.007, C8 1.394, C17 1.375
C16: C11 1.541, C14 1.524, C17 1.522, H26 1.094
C17: N15 1.375, C16 1.522, O19 1.211
C18: C5 1.389, C11 1.513, C12 1.395
O19: C17 1.211
O20: C8 1.199
C25: C4 1.502, H6 1.088, H23 1.089, H27 1.091
N29: H9 1.002, C14 1.348, H21 1.007

Double bonds: O1=C14, C8=O20, C17=O19
Aromatic bonds: C3:C4, C3:C5, C4:C10, C5:C18, C10:C12, C12:C18

SMILES: Cc1ccc([C@@H]2C(=O)NC(=O)[C@@H]2C(N)=O)cc1

Atoms in the order of the SMILES: C25, C4, C3, C5, C18, C11, C8, O20, N15, C17, O19, C16, C14, N29, O1, C12, C10

---

{"atoms": ["H", "H", "C", "H", "C", "H", "H", "C", "H", "H", "C", "N", "H", "C", "H", "H", "C", "C", "H", "C", "H", "C", "C", "H", "H", "C", "H", "H", "H", "H", "H", "O"],
 "positions": [[1.327, -2.323, -1.542], [0.699, 3.954, -0.862], [0.336, -1.75, 0.421], [0.079, -3.282, 2.074], [-0.139, 0.638, -0.518], [0.62, 0.303, -1.232], [1.434, -4.16, 0.156], [0.428, -3.833, -0.102], [-1.915, 0.824, -1.919], [-0.621, -0.152, 1.51], [0.458, -2.519, -0.916], [-1.499, 0.502, -1.059], [-0.126, -4.67, -0.518], [-0.223, -3.045, 1.057], [-1.309, -3.062, 0.98], [-0.449, -2.413, -1.512], [-0.503, -0.495, 0.482], [0.252, 2.019, 0.005], [1.334, -1.542, 0.815], [0.38, 2.963, -1.19], [1.114, 2.59, -1.907], [1.605, 1.884, 0.7], [-1.844, -0.56, -0.268], [1.955, 2.857, 1.045], [1.537, 1.224, 1.566], [-0.78, 2.579, 0.979], [2.356, 1.476, 0.021], [-0.576, 3.076, -1.702], [-0.872, 1.964, 1.873], [-1.762, 2.649, 0.512], [-0.481, 3.579, 1.295], [-2.816, -1.271, -0.24]]}

Bonds of each atom but hydrogen, with their lengths:
C3: C11 1.547, C14 1.547, C17 1.511, H19 1.093
C5: H6 1.095, N12 1.470, C17 1.554, C18 1.528
C8: H7 1.089, C11 1.546, H13 1.087, C14 1.545
C11: H1 1.089, C3 1.547, C8 1.546, H16 1.090
N12: C5 1.470, H9 1.008, C23 1.368
C14: C3 1.547, H4 1.087, C8 1.545, H15 1.089
C17: C3 1.511, C5 1.554, H10 1.090, C23 1.538
C18: C5 1.528, C20 1.528, C22 1.527, C26 1.526
C20: H2 1.092, C18 1.528, H21 1.092, H28 1.090
C22: C18 1.527, H24 1.090, H25 1.091, H27 1.092
C23: N12 1.368, C17 1.538, O32 1.205
C26: C18 1.526, H29 1.089, H30 1.090, H31 1.091
O32: C23 1.205

Double bond: C23=O32

SMILES: CC(C)(C)[C@@H]1NC(=O)[C@H]1C1CCC1

Atoms in the order of the SMILES: C22, C18, C26, C20, C5, N12, C23, O32, C17, C3, C14, C8, C11

---

{"atoms": ["H", "C", "N", "H", "C", "O", "C", "F", "F", "H", "H", "H", "C", "H", "H", "H", "C", "H", "O"],
 "positions": [[0.636, -0.786, 2.587], [-2.144, 1.246, -1.527], [0.128, 0.208, 0.869], [-0.162, 1.965, -1.719], [-0.793, 1.554, -0.934], [0.081, -0.638, -1.23], [-0.153, 0.273, -0.445], [-2.985, 0.828, -0.542], [-2.678, 2.376, -2.055], [-0.923, 2.298, -0.15], [2.646, -0.508, 0.95], [1.44, -1.822, -0.702], [0.636, -0.996, 1.519], [-2.111, 0.478, -2.296], [2.486, -2.0, 1.88], [-0.047, -1.826, 1.333], [2.037, -1.41, 1.081], [-0.149, 0.981, 1.445], [2.053, -2.22, -0.067]]}

Bonds of each atom but hydrogen, with their lengths:
C2: C5 1.507, F8 1.361, F9 1.357, H14 1.087
N3: C7 1.345, C13 1.460, H18 1.003
C5: C2 1.507, H4 1.088, C7 1.513, H10 1.089
O6: C7 1.225
C7: N3 1.345, C5 1.513, O6 1.225
F8: C2 1.361
F9: C2 1.357
C13: H1 1.088, N3 1.460, H16 1.091, C17 1.525
C17: H11 1.096, C13 1.525, H15 1.090, O19 1.405
O19: H12 0.968, C17 1.405

Double bond: O6=C7

SMILES: O=C(CC(F)F)NCCO

Atoms in the order of the SMILES: O6, C7, C5, C2, F8, F9, N3, C13, C17, O19